## Conformers (computed, isolated molecules, atoms numbered as in the SMILES, hydrogens last, machine-learned potential, ±0.1 kcal/mol)

### CS(=O)(=O)C[C@@H](O)Oc1ccccc1

conformer	shape	energy above the lowest (kcal/mol)
1	C1-S2-C5-C6 -77°; S2-C5-C6-O7 -60°; C5-C6-O7-H21 46°; C5-C6-O8-C9 162°; C6-O8-C9-C10 14°; hydrogen bond O7-H···O3 1.90 Å	0.00
2	C1-S2-C5-C6 -76°; S2-C5-C6-O7 -61°; C5-C6-O7-H21 47°; C5-C6-O8-C9 78°; C6-O8-C9-C10 0°; hydrogen bond O7-H···O4 1.91 Å	2.68
3	C1-S2-C5-C6 75°; S2-C5-C6-O7 164°; C5-C6-O7-H21 63°; C5-C6-O8-C9 162°; C6-O8-C9-C10 -169°	2.99
4	C1-S2-C5-C6 155°; S2-C5-C6-O7 -67°; C5-C6-O7-H21 54°; C5-C6-O8-C9 162°; C6-O8-C9-C10 -167°; hydrogen bond O7-H···O4 1.95 Å	3.49
5	C1-S2-C5-C6 77°; S2-C5-C6-O7 169°; C5-C6-O7-H21 -175°; C5-C6-O8-C9 174°; C6-O8-C9-C10 165°	3.63

### O=C(c1nc[nH]n1)[C@@H]1CC[C@@H]2OCC[C@@H]21

conformer	shape	energy above the lowest (kcal/mol)
1	O1-C2-C3-N4 -178°; O1-C2-C8-C9 10°	0.00
2	O1-C2-C3-N4 -173°; O1-C2-C8-C9 9°	0.00
3	O1-C2-C3-N4 165°; O1-C2-C8-C9 119°	1.75
4	O1-C2-C3-N4 -173°; O1-C2-C8-C9 10°	3.14